A distorted molecule: computed positions (Å), displacements from the relaxed shape (Å), forces (eV/Å, ±0.009) and work on the way back, half of force times distance (eV); atoms in the order of the SMILES, hydrogens last

NCCSC(=O)CCN

21
positions, displacements, forces, work
N -0.919 -0.507 2.717 0.002 0.030 -0.009 -0.256 -0.752 -0.006 0.012
C -2.245 -0.573 2.134 0.006 -0.004 -0.007 0.273 0.415 -0.351 -0.001
C -2.358 -0.096 0.695 -0.001 -0.013 -0.001 -0.626 -0.100 -0.558 -0.001
S -1.341 -1.088 -0.470 0.021 -0.032 -0.016 -0.547 0.488 0.455 0.017
C 0.082 -0.052 -0.573 -0.013 -0.006 -0.011 0.545 0.527 0.326 0.007
O 0.259 0.977 0.050 0.022 -0.007 -0.003 -0.470 -0.268 -0.042 0.004
C 1.122 -0.589 -1.501 -0.011 0.023 0.005 0.548 -1.140 -0.611 0.018
C 2.416 0.211 -1.533 0.008 0.002 -0.004 -0.306 -0.283 -0.517 0.000
N 2.168 1.503 -2.143 0.011 -0.008 -0.003 -1.319 -0.085 0.271 0.007
H -0.536 0.413 2.591 -0.027 0.035 -0.005 0.251 0.183 -0.147 0.000
H -0.329 -1.180 2.233 -0.009 0.008 -0.004 0.087 0.344 0.145 -0.001
H -2.913 0.027 2.722 -0.003 -0.029 -0.025 -0.353 0.434 0.350 0.010
H -2.630 -1.566 2.182 -0.002 0.023 -0.030 -0.061 -0.890 0.214 0.013
H -2.015 0.932 0.622 -0.003 -0.014 0.017 0.117 0.060 -0.186 0.002
H -3.418 -0.134 0.339 -0.033 0.012 -0.001 0.876 -0.095 0.209 0.015
H 1.345 -1.639 -1.212 0.014 0.004 -0.008 -0.212 0.505 -0.079 0.000
H 0.702 -0.638 -2.511 0.008 0.008 -0.006 -0.028 0.030 0.090 0.000
H 3.148 -0.336 -2.167 0.007 -0.019 -0.028 -0.409 0.319 0.574 0.012
H 2.764 0.289 -0.514 -0.046 0.015 -0.002 0.489 -0.077 0.366 0.012
H 1.615 2.084 -1.508 -0.009 0.003 -0.011 0.343 -0.288 -0.299 0.000
H 3.014 1.966 -2.335 -0.016 -0.026 -0.028 1.058 0.671 -0.204 0.014

Sum of the work: 0.142 eV. Energy above the relaxed shape: 0.143 eV